Calculated enthalpies of isomers (isolated molecules, 298.15 K):

**C14H26N2 (±3 kJ/mol)**

{"isomer": "CN([C@@H]1CCCCN1)[C@H]1CC[C@@H]2CCC[C@@H]21", "delta_h_relative_to_the_lowest_isomer_listed_kj_per_mol": 34.6}
{"isomer": "C1CC[C@@H]2[C@@H]3CCCCN[C@H]3CN[C@@H]2CC1", "delta_h_relative_to_the_lowest_isomer_listed_kj_per_mol": 27.0}
{"isomer": "C1CCC[C@@H]2NC[C@H]3NCCC[C@@H]3[C@@H]2CC1", "delta_h_relative_to_the_lowest_isomer_listed_kj_per_mol": 19.4}
{"isomer": "CN(C)[C@@H]1CN[C@@H]2[C@@H]3CCCC[C@H]3CC[C@@H]21", "delta_h_relative_to_the_lowest_isomer_listed_kj_per_mol": 11.6}
{"isomer": "CN(C)[C@@H]1CC[C@@]2(N)C[C@@H]3CCC[C@@H]3[C@H]2C1", "delta_h_relative_to_the_lowest_isomer_listed_kj_per_mol": 0.0}

**C6H12Cl2 (±1.5 kJ/mol)**

{"isomer": "CC(C)(C)CC(Cl)Cl", "delta_h_relative_to_the_lowest_isomer_listed_kj_per_mol": 18.9}
{"isomer": "CCCC[C@@H](Cl)CCl", "delta_h_relative_to_the_lowest_isomer_listed_kj_per_mol": 10.3}
{"isomer": "CC(C)(C)[C@@H](Cl)CCl", "delta_h_relative_to_the_lowest_isomer_listed_kj_per_mol": 6.7}
{"isomer": "CC(C)[C@@H](Cl)CCCl", "delta_h_relative_to_the_lowest_isomer_listed_kj_per_mol": 0.0}

**C4H8BNO5S (±0.9 kJ/mol)**

{"isomer": "CS(=O)(=O)CC(=O)/N=C\\B(O)O", "delta_h_relative_to_the_lowest_isomer_listed_kj_per_mol": 0.0}
{"isomer": "CS(=O)(=O)CC(=O)/N=C/B(O)O", "delta_h_relative_to_the_lowest_isomer_listed_kj_per_mol": 0.0}

**C11H21ClOSSi (±1 kJ/mol)**

{"isomer": "CO[C@@]12CC[C@@H]1[C@H](Cl)[C@](C)([Si](C)(C)C)S2", "delta_h_relative_to_the_lowest_isomer_listed_kj_per_mol": 13.1}
{"isomer": "CO[C@@]12CC[C@@H]1[C@H](Cl)[C@@](C)([Si](C)(C)C)S2", "delta_h_relative_to_the_lowest_isomer_listed_kj_per_mol": 8.5}
{"isomer": "CO[C@@]12CC[C@@H]1[C@@H](Cl)[C@@](C)([Si](C)(C)C)S2", "delta_h_relative_to_the_lowest_isomer_listed_kj_per_mol": 5.2}
{"isomer": "CO[C@@]12CC[C@@H]1[C@@H](Cl)[C@](C)([Si](C)(C)C)S2", "delta_h_relative_to_the_lowest_isomer_listed_kj_per_mol": 0.0}

**C9H11FO2 (±0.9 kJ/mol)**

{"isomer": "COC(=O)/C=C/C=C\\C=C/CF", "delta_h_relative_to_the_lowest_isomer_listed_kj_per_mol": 17.8}
{"isomer": "COC(=O)/C=C/C=C/C=C\\CF", "delta_h_relative_to_the_lowest_isomer_listed_kj_per_mol": 7.7}
{"isomer": "COC(=O)/C=C/C=C\\C=C\\CF", "delta_h_relative_to_the_lowest_isomer_listed_kj_per_mol": 6.9}
{"isomer": "COC(=O)/C=C/C=C/C=C/CF", "delta_h_relative_to_the_lowest_isomer_listed_kj_per_mol": 0.0}

**C7H17N3O2S (±1 kJ/mol)**

{"isomer": "CSCO[C@@H]1COCCN[C@H]1NN", "delta_h_relative_to_the_lowest_isomer_listed_kj_per_mol": 5.0}
{"isomer": "CSCO[C@@H]1COCCN[C@@H]1NN", "delta_h_relative_to_the_lowest_isomer_listed_kj_per_mol": 0.0}